Conformers (calculated, gas phase, atoms numbered as in the SMILES, hydrogens last, machine-learned potential, ±0.4 kJ/mol)

NC(=O)[C@H]1C=CCCC1:

conformer: shape, relative energy (kJ/mol)
- 1: H10-N1-C2-O3 173°; N1-C2-C4-C5 -9°, 0.0
- 2: H10-N1-C2-O3 175°; N1-C2-C4-C5 86°, 6.3
- 3: H10-N1-C2-O3 -6°; N1-C2-C4-C5 136°, 8.8

NC(=O)[C@H]1C=CCC[C@H]1C(F)(F)F:

- 1: H14-N1-C2-O3 -12°; N1-C2-C4-C5 131°; C8-C9-C10-F11 175°, 0.0
- 2: H14-N1-C2-O3 -163°; N1-C2-C4-C5 -41°; C8-C9-C10-F11 178°, 5.4
- 3: H14-N1-C2-O3 12°; N1-C2-C4-C5 -26°; C8-C9-C10-F11 -165°, 7.6
- 4: H14-N1-C2-O3 -166°; N1-C2-C4-C5 159°; C8-C9-C10-F11 71°, 17.3

NC(=O)[C@H]1C=CCC[C@@H]1C(F)(F)F:

- 1: H14-N1-C2-O3 -9°; N1-C2-C4-C5 95°; C8-C9-C10-F11 -176°, 0.0
- 2: H14-N1-C2-O3 5°; N1-C2-C4-C5 69°; C8-C9-C10-F11 171°, 4.0
- 3: H14-N1-C2-O3 -9°; N1-C2-C4-C5 -65°; C8-C9-C10-F11 -60°, 8.2

NC(=O)[C@H]1C=CCC[C@@H]1C(F)F:

- 1: H13-N1-C2-O3 -180°; N1-C2-C4-C5 -28°; C8-C9-C10-F11 62°, 0.0
- 2: H13-N1-C2-O3 -177°; N1-C2-C4-C5 76°; C8-C9-C10-F11 58°, 0.1
- 3: H13-N1-C2-O3 -5°; N1-C2-C4-C5 71°; C8-C9-C10-F11 56°, 4.7
- 4: H13-N1-C2-O3 -174°; N1-C2-C4-C5 139°; C8-C9-C10-F11 57°, 6.1
- 5: H13-N1-C2-O3 -163°; N1-C2-C4-C5 95°; C8-C9-C10-F11 -175°, 6.6

NC(=O)[C@H]1C=CCC[C@@H]1C(N)=O:

- 1: H13-N1-C2-O3 2°; N1-C2-C4-C5 78°; C8-C9-C10-N11 146°; C9-C10-N11-H23 17°; hydrogen bond N11-H···O3 2.17 Å, 0.0
- 2: H13-N1-C2-O3 -8°; N1-C2-C4-C5 151°; C8-C9-C10-N11 89°; C9-C10-N11-H23 -176°; hydrogen bond N1-H···O12 2.16 Å, 1.0
- 3: H13-N1-C2-O3 1°; N1-C2-C4-C5 -38°; C8-C9-C10-N11 -132°; C9-C10-N11-H23 -22°; hydrogen bond N11-H···O3 1.91 Å, 2.4
- 4: H13-N1-C2-O3 -176°; N1-C2-C4-C5 65°; C8-C9-C10-N11 53°; C9-C10-N11-H23 170°, 14.0

NC(=O)[C@@H]1C=CCC[C@@H]1C(N)=O:

- 1: H13-N1-C2-O3 160°; N1-C2-C4-C5 -141°; C8-C9-C10-N11 0°; C9-C10-N11-H23 -176°, 0.0
- 2: H13-N1-C2-O3 172°; N1-C2-C4-C5 -91°; C8-C9-C10-N11 -38°; C9-C10-N11-H23 -171°; hydrogen bond N11-H···O3 2.15 Å, 2.2
- 3: H13-N1-C2-O3 -154°; N1-C2-C4-C5 15°; C8-C9-C10-N11 91°; C9-C10-N11-H23 19°, 3.7
- 4: H13-N1-C2-O3 -8°; N1-C2-C4-C5 114°; C8-C9-C10-N11 153°; C9-C10-N11-H23 2°; hydrogen bond N1-H···O12 1.97 Å, 5.4
- 5: H13-N1-C2-O3 174°; N1-C2-C4-C5 -39°; C8-C9-C10-N11 -178°; C9-C10-N11-H23 -10°; hydrogen bond N11-H···O3 1.93 Å, 7.0